Computed bond lengths and angles of C=CC/C=N\C(=O)CNC(C)=O (isolated molecules, atoms numbered as in the SMILES, hydrogens last)

bond	length (Å)
C1=C2	1.332
C2-C3	1.503
C3-C4	1.502
C4=N5	1.270
N5-C6	1.396
C6=O7	1.206
C6-C8	1.524
C8-N9	1.436
N9-C10	1.365
C10-C11	1.504
C10=O12	1.220

angle	value (degrees)
C1-C2-C3	123.0
C2-C3-C4	110.3
C3-C4-N5	127.0
C4-N5-C6	121.0
N5-C6-O7	123.8
N5-C6-C8	113.1
O7-C6-C8	122.9
C6-C8-N9	112.0
C8-N9-C10	118.3
N9-C10-C11	115.8
N9-C10-O12	121.6
C11-C10-O12	122.6